## Calculated bond dissociation enthalpy by substituent (gas phase, 298.15 K, ±0.5 kcal/mol)

substituent	molecule	product	bond dissociation enthalpy (kcal/mol)
carboxymethyl	O=CN(CCC(=O)O)CC(F)(F)F	O=[C]N(CCC(=O)O)CC(F)(F)F + [H]	93.1
trimethylsilyl	C[Si](C)(C)CN(C=O)CC(F)(F)F	C[Si](C)(C)CN([C]=O)CC(F)(F)F + [H]	95.0
hydroxy	O=CN(CO)CC(F)(F)F	O=[C]N(CO)CC(F)(F)F + [H]	95.0
oxiranyl	O=CN(CC1CO1)CC(F)(F)F	O=[C]N(CC1CO1)CC(F)(F)F + [H]	95.1
mercapto	O=CN(CS)CC(F)(F)F	O=[C]N(CS)CC(F)(F)F + [H]	95.3

substituent	molecule	product	bond dissociation enthalpy (kcal/mol)
H	CC(=O)C(O)CCl	C[C]=O + O[CH]CCl	79.0
dimethylphosphino	CP(C)CC(=O)C(O)CCl	CP(C)C[C]=O + O[CH]CCl	79.0
aminomethyl	NCCC(=O)C(O)CCl	NCC[C]=O + O[CH]CCl	79.2
chloromethyl	O=C(CCCl)C(O)CCl	O=[C]CCCl + O[CH]CCl	79.5
methylthio	CSCC(=O)C(O)CCl	CSC[C]=O + O[CH]CCl	80.0